Calculated electron affinities of radicals (gas phase, 298.15 K, machine-learned potential, ±2 kJ/mol):

radical: anion, electron affinity (kJ/mol)
CC(C)(C[NH])Cc1ccccc1: CC(C)(C[NH-])Cc1ccccc1, 107
CS[C](O)C(=O)OCc1ccccc1: CS[C-](O)C(=O)OCc1ccccc1, 157
[O]CCC1CCC1C1CO1: [O-]CCC1CCC1C1CO1, 202
[CH2]C(=O)c1nc(C=C)cs1: C=Cc1csc(C([CH2-])=O)n1, 229
C#CCCC(=S)c1ccc([NH])cc1: C#CCCC(=S)c1ccc([NH-])cc1, 272
[C]#CCCC(=S)c1ccc(N)cc1: [C-]#CCCC(=S)c1ccc(N)cc1, 309